Reaction enthalpies from bond strengths (calculated, isolated molecules, 298.15 K, bond dissociation enthalpies in kJ/mol, from a machine-learned potential, ±2 kJ/mol):

O=C(CCc1ccccc1)OO[N+](=O)[O-] + hydrogen ([H][H]) -> O=[NH+][O-] + O=C(CCc1ccccc1)OO
Broken: N-O in O=C(CCc1ccccc1)OO[N+](=O)[O-] 122, H-H in hydrogen ([H][H]) 435
Formed: N-H in O=[NH+][O-] 294, O-H in O=C(CCc1ccccc1)OO 406
ΔH = 557 - 700 = -143 kJ/mol

CCCC=NCS(C)(=O)=O + ammonia (N) -> CS(=O)(=O)CN=CCN + ethane (CC)
Broken: C-C in CCCC=NCS(C)(=O)=O 329, N-H in ammonia (N) 449
Formed: C-N in CS(=O)(=O)CN=CCN 313, C-H in ethane (CC) 423
ΔH = 778 - 736 = 42 kJ/mol